## Tautomeric equilibria (computed, isolated molecules, 298.15 K, machine-learned potential, ±2 kJ/mol)

tautomer A	tautomer B	ΔH (A to B) (kJ/mol)	ΔG (A to B) (kJ/mol)
CC(C)CN=C(O)OCO	CC(C)CNC(=O)OCO	-80	-81
CC(C)CN=C(O)OCS(C)(=O)=O	CC(C)CNC(=O)OCS(C)(=O)=O	-83	-83
CC(C)CN=C(O)OC=[N+]([O-])O	CC(C)CNC(=O)OC[N+](=O)[O-]	-158	-155
CC(C)CNC(=O)OC=[N+]([O-])O	CC(C)CNC(=O)OC[N+](=O)[O-]	-71	-68
CC(C)CN=C(O)OC[N+](=O)[O-]	CC(C)CNC(=O)OC[N+](=O)[O-]	-84	-84
CC(C)COC(O)=NCBr	CC(C)COC(=O)NCBr	-77	-79
CC(C)COC(O)=NC=C(O)O	CC(C)COC(=O)NCC(=O)O	-163	-162
CC(C)COC(=O)NC=C(O)O	CC(C)COC(=O)NCC(=O)O	-84	-87
CC(C)COC(O)=NCC(=O)O	CC(C)COC(=O)NCC(=O)O	-76	-75
CC(C)COC(O)=NCC(F)(F)F	CC(C)COC(=O)NCC(F)(F)F	-74	-75
CC(C)COC(O)=NCC1CC1	CC(C)COC(=O)NCC1CC1	-84	-83
CC(C)COC(O)=NCCO	CC(C)COC(=O)NCCO	-78	-80
CC(C)COC(O)=NCCc1ccccc1	CC(C)COC(=O)NCCc1ccccc1	-80	-81
CC(C)COC(O)=NCF	CC(C)COC(=O)NCF	-79	-79
CC(C)COC(O)=NCS	CC(C)COC(=O)NCS	-81	-82
CCCN=C(O)OC	CCCNC(=O)OC	-81	-83